# Enthalpies of isomers (calculated, isolated molecules, 298.15 K)

## C9H14O2Si (±0.5 kcal/mol)

isomer: relative enthalpy (kcal/mol)
- CC[SiH2]OCOc1ccccc1: 0.0
- COCC[SiH2]Oc1ccccc1: 6.3
- OC(O)([SiH3])CCc1ccccc1: 24.4
- CO[C@](O)([SiH3])Cc1ccccc1: 35.0
- CC#CC(=O)CC(=O)[Si](C)(C)C: 42.5
- C#CC(=O)CCC(=O)[Si](C)(C)C: 45.5

## C9H13NO (±0.5 kcal/mol)

- Nc1ccc(CCCO)cc1: 0.0
- CC(C)c1ccc([C@H]2CO2)[nH]1: 28.7
- C=CC/C=C/C=N/CC(C)=O: 39.8
- C=CC/N=C/C=C/CC(C)=O: 39.8
- C=C[C@H](CO)N/C=C\C#CC: 64.7

## C6H11F3N2 (±0.2 kcal/mol)

- CN(/C=C/CN)CC(F)(F)F: 0.0
- CN(/C=C\CN)CC(F)(F)F: 4.5

## C3H2ClNO2 (±0.3 kcal/mol)

- Oc1cc(Cl)no1: 0.0
- Oc1cc(Cl)on1: 0.1

## C11H15Cl2N5O6 (±0.3 kcal/mol)

- CC(=O)N[C@]1(O[C@H](C)CN)CO[C@@H](Cl)[C@@]1(Cl)OC(=O)c1nnon1: 0.0
- CC(=O)N[C@]1(O[C@@H](C)CN)CO[C@H](Cl)[C@]1(Cl)OC(=O)c1nnon1: 0.3
- CC(=O)N[C@]1(O[C@H](C)CN)CO[C@H](Cl)[C@]1(Cl)OC(=O)c1nnon1: 2.2
- CC(=O)N[C@]1(O[C@H](C)CN)CO[C@@H](Cl)[C@]1(Cl)OC(=O)c1nnon1: 4.7

## C7H14NOP (±0.5 kcal/mol)

- CC/C=N/C(=O)CP(C)C: 0.0
- C=C[C@H](OC(C)=N)P(C)C: 15.0
- C=C[C@H](O)N/C=C/P(C)C: 22.9
- C=C(C)/C(CP(C)C)=N/O: 37.6
- C=CC/C(CP(C)C)=N/O: 41.8
- C=C(C)[C@H](CP(C)C)N=O: 58.1

## C14H17N3O3 (±0.3 kcal/mol)

- NC(=O)[C@H]1CCCC[C@@H]1/C(=C/c1ncccn1)C(=O)O: 0.0
- NC(=O)[C@H]1CCCC[C@@H]1/C(=C\c1ncccn1)C(=O)O: 1.1
- NC(=O)[C@H]1CCCC[C@H]1/C(=C/c1ncccn1)C(=O)O: 2.3
- NC(=O)[C@H]1CCCC[C@H]1/C(=C\c1ncccn1)C(=O)O: 4.3

## C9H13NO2 (±0.2 kcal/mol)

- C=CC/C=N/OC(=O)CCC=C: 0.0
- C=CC/C=N\OC(=O)CCC=C: 0.5